Computed geometry (isolated molecules, Å, at the energy minimum):

**CN(/C=C/[Si](C)(C)C)Cc1ccc(Cl)cc1, C13H20ClNSi**

36
CN(/C=C/[Si](C)(C)C)Cc1ccc(Cl)cc1 C13H20ClNSi
C -0.409 1.924 -1.608
N 0.614 0.949 -1.310
C 0.882 0.661 0.007
C 0.376 1.270 1.101
Si 0.905 0.834 2.815
C 2.108 -0.598 2.757
C -0.589 0.348 3.833
C 1.728 2.296 3.643
C 0.835 -0.079 -2.304
C -0.365 -0.964 -2.569
C -0.662 -1.377 -3.865
C -1.743 -2.212 -4.123
C -2.540 -2.626 -3.066
Cl -3.897 -3.657 -3.372
C -2.272 -2.219 -1.765
C -1.185 -1.390 -1.524
H -1.404 1.595 -1.290
H -0.179 2.862 -1.105
H -0.427 2.098 -2.682
H 1.608 -0.139 0.117
H -0.367 2.049 0.954
H 3.006 -0.347 2.190
H 1.659 -1.485 2.308
H 2.423 -0.864 3.768
H -1.070 -0.540 3.423
H -1.330 1.150 3.846
H -0.311 0.137 4.867
H 2.628 2.595 3.104
H 2.012 2.057 4.670
H 1.059 3.157 3.675
H 1.139 0.392 -3.241
H 1.674 -0.689 -1.964
H -0.043 -1.042 -4.688
H -1.972 -2.534 -5.128
H -2.911 -2.547 -0.959
H -0.980 -1.063 -0.513

Rotational constants (GHz): 0.783, 0.161, 0.145

**CN(/C=C/[Si](C)(C)C)Cc1ccc(N)cc1, C13H22N2Si**

38
CN(/C=C/[Si](C)(C)C)Cc1ccc(N)cc1 C13H22N2Si
C 0.325 1.078 -2.292
N -0.127 -0.199 -1.790
C -1.107 -0.213 -0.830
C -1.816 0.838 -0.359
Si -3.174 0.648 0.873
C -3.275 -1.138 1.428
C -2.840 1.737 2.359
C -4.820 1.154 0.139
C 0.844 -1.276 -1.806
C 2.085 -1.009 -0.983
C 3.348 -1.306 -1.484
C 4.496 -1.084 -0.732
C 4.403 -0.545 0.551
N 5.553 -0.256 1.290
C 3.138 -0.231 1.054
C 1.999 -0.462 0.298
H 1.033 0.908 -3.100
H 0.815 1.679 -1.519
H -0.523 1.639 -2.681
H -1.312 -1.213 -0.460
H -1.568 1.829 -0.731
H -2.345 -1.466 1.893
H -4.073 -1.259 2.162
H -3.492 -1.807 0.594
H -2.730 2.781 2.060
H -3.655 1.683 3.082
H -1.920 1.438 2.863
H -5.082 0.518 -0.707
H -5.620 1.084 0.878
H -4.788 2.185 -0.219
H 1.142 -1.469 -2.839
H 0.336 -2.173 -1.447
H 3.443 -1.717 -2.482
H 5.468 -1.319 -1.144
H 6.351 -0.819 1.049
H 5.408 -0.239 2.286
H 3.051 0.204 2.042
H 1.030 -0.201 0.706

Rotational constants (GHz): 0.896, 0.194, 0.175

**CN(/C=C/[Si](C)(C)C)Cc1ccccc1, C13H21NSi**

36
CN(/C=C/[Si](C)(C)C)Cc1ccccc1 C13H21NSi
C -0.100 0.219 2.525
N 0.588 -0.541 1.509
C 1.003 0.108 0.372
C 0.953 1.434 0.117
Si 1.632 2.173 -1.431
C 2.217 0.810 -2.574
C 3.067 3.311 -1.046
C 0.306 3.176 -2.290
C 0.282 -1.953 1.433
C -1.162 -2.272 1.106
C -1.883 -1.491 0.204
C -3.200 -1.811 -0.108
C -3.809 -2.918 0.474
C -3.098 -3.699 1.378
C -1.784 -3.371 1.696
H 0.523 1.053 2.845
H -1.057 0.617 2.170
H -0.288 -0.426 3.380
H 1.431 -0.571 -0.360
H 0.495 2.080 0.861
H 2.616 1.236 -3.496
H 1.401 0.138 -2.845
H 3.009 0.215 -2.117
H 3.449 3.790 -1.949
H 3.887 2.762 -0.580
H 2.763 4.099 -0.355
H 0.697 3.663 -3.185
H -0.533 2.546 -2.587
H -0.081 3.955 -1.631
H 0.936 -2.391 0.676
H 0.539 -2.423 2.386
H -1.416 -0.625 -0.249
H -3.750 -1.196 -0.806
H -4.832 -3.167 0.229
H -3.566 -4.556 1.840
H -1.236 -3.973 2.410

Rotational constants (GHz): 1.065, 0.229, 0.211

**CN(/C=C/c1ccc(C#N)cc1)CCC(=O)O, C13H14N2O2**

31
CN(/C=C/c1ccc(C#N)cc1)CCC(=O)O C13H14N2O2
C 0.617 3.303 -0.217
N -0.058 2.042 -0.452
C 0.508 0.895 0.025
C 0.258 -0.371 -0.382
C 0.861 -1.555 0.212
C 1.553 -1.545 1.435
C 2.124 -2.696 1.946
C 2.009 -3.906 1.254
C 2.593 -5.099 1.786
N 3.067 -6.065 2.217
C 1.308 -3.942 0.048
C 0.746 -2.782 -0.458
C -0.945 1.971 -1.595
C -2.350 1.561 -1.188
C -3.025 2.640 -0.386
O -2.665 3.787 -0.309
O -4.125 2.181 0.238
H 1.126 3.263 0.743
H 1.359 3.521 -0.993
H -0.117 4.104 -0.189
H 1.215 1.069 0.827
H -0.409 -0.552 -1.215
H 1.634 -0.631 2.006
H 2.652 -2.671 2.888
H 1.210 -4.876 -0.486
H 0.210 -2.818 -1.397
H -0.552 1.268 -2.336
H -0.978 2.956 -2.055
H -2.343 0.645 -0.600
H -2.969 1.371 -2.068
H -4.512 2.933 0.703

Rotational constants (GHz): 1.223, 0.159, 0.152

**CN(/C=C/c1ccc(C#N)cc1)CCCO, C13H16N2O**

32
CN(/C=C/c1ccc(C#N)cc1)CCCO C13H16N2O
C 1.841 0.459 2.447
N 1.184 1.236 1.425
C 0.166 0.661 0.717
C -0.410 -0.536 0.966
C -1.525 -1.073 0.197
C -1.926 -0.553 -1.045
C -3.000 -1.089 -1.732
C -3.702 -2.177 -1.204
C -4.815 -2.731 -1.915
N -5.719 -3.176 -2.487
C -3.305 -2.722 0.018
C -2.232 -2.174 0.700
C 1.938 2.310 0.807
C 3.098 1.836 -0.066
C 2.643 0.960 -1.222
O 1.668 1.600 -2.037
H 2.587 1.078 2.940
H 1.115 0.135 3.193
H 2.331 -0.434 2.042
H -0.182 1.273 -0.105
H -0.068 -1.141 1.795
H -1.382 0.267 -1.492
H -3.295 -0.679 -2.687
H -3.841 -3.567 0.426
H -1.935 -2.599 1.650
H 1.245 2.893 0.202
H 2.315 2.962 1.596
H 3.818 1.275 0.536
H 3.625 2.713 -0.451
H 2.160 0.059 -0.845
H 3.502 0.648 -1.821
H 2.103 2.285 -2.547

Rotational constants (GHz): 1.208, 0.212, 0.188

**CN(/C=C\c1ccc(C#N)cc1)CCCO, C13H16N2O**

32
CN(/C=C\c1ccc(C#N)cc1)CCCO C13H16N2O
C 0.886 2.598 -1.976
N 0.296 1.553 -1.142
C -1.066 1.798 -0.894
C -1.932 1.088 -0.148
C -1.691 -0.076 0.710
C -2.684 -1.055 0.835
C -2.507 -2.155 1.659
C -1.328 -2.284 2.395
C -1.137 -3.420 3.250
N -0.983 -4.339 3.937
C -0.338 -1.304 2.303
C -0.521 -0.214 1.466
C 0.585 0.205 -1.671
C 2.057 -0.180 -1.595
C 2.600 -0.222 -0.177
O 2.632 1.057 0.434
H 0.620 3.571 -1.571
H 1.969 2.516 -1.964
H 0.536 2.533 -3.013
H -1.455 2.685 -1.382
H -2.956 1.439 -0.178
H -3.600 -0.954 0.269
H -3.273 -2.912 1.739
H 0.566 -1.397 2.888
H 0.245 0.546 1.413
H 0.239 0.150 -2.711
H 0.004 -0.512 -1.096
H 2.670 0.490 -2.199
H 2.152 -1.175 -2.037
H 3.625 -0.589 -0.179
H 1.999 -0.919 0.419
H 1.789 1.478 0.216

Rotational constants (GHz): 0.903, 0.312, 0.255